## Enthalpies of homolysis (calculated, gas phase, 298.15 K, some bonds left out, from a machine-learned potential, ±0.5 kcal/mol)

### CC(=O)OC(=O)CCC=O

bond	radicals formed	enthalpy of homolysis (kcal/mol)
C-H	[CH2]C(=O)OC(=O)CCC=O + hydrogen atom, [H]	98.8
C-H	CC(=O)OC(=O)[CH]CC=O + hydrogen atom, [H]	96.4
C-H	CC(=O)OC(=O)C[CH]C=O + hydrogen atom, [H]	93.4
C-C	methyl radical, [CH3] + O=[C]OC(=O)CCC=O	91.7
C-O	acetyl radical, C[C]=O + [O]C(=O)CCC=O	91.5
C-C	CC(=O)O[C]=O + [CH2]CC=O	91.4
C-O	CC([O])=O + O=[C]CCC=O	91.1
C-H	CC(=O)OC(=O)CC[C]=O + hydrogen atom, [H]	90.8
C-C	[CH2]CC(=O)OC(C)=O + formyl radical, [CH]=O	85.6
C-C	[CH2]C(=O)OC(C)=O + [CH2]C=O	80.4

### CC(C)(C)C(=O)CCC(=O)[SiH3]

bond	radicals formed	enthalpy of homolysis (kcal/mol)
C-H	[CH2]C(C)(C)C(=O)CCC(=O)[SiH3] + hydrogen atom, [H]	101.1
C-H	CC(C)(C)C(=O)[CH]CC(=O)[SiH3] + hydrogen atom, [H]	92.0
C-H	CC(C)(C)C(=O)C[CH]C(=O)[SiH3] + hydrogen atom, [H]	91.1
Si-H	CC(C)(C)C(=O)CCC(=O)[SiH2] + hydrogen atom, [H]	88.9
C-C	CC(C)(C)[C]=O + [CH2]CC(=O)[SiH3]	83.9
C-C	tert-butyl radical, C[C](C)C + O=[C]CCC(=O)[SiH3]	81.7
C-C	[CH2]C(=O)C(C)(C)C + [CH2]C(=O)[SiH3]	78.6
C-C	methyl radical, [CH3] + C[C](C)C(=O)CCC(=O)[SiH3]	77.3
C-C	[CH2]CC(=O)C(C)(C)C + O=[C][SiH3]	76.9
C-Si	CC(C)(C)C(=O)CC[C]=O + [SiH3]	71.1

### CC(C)(C)C(=O)CCC(=O)c1ccccc1

bond	radicals formed	enthalpy of homolysis (kcal/mol)
C-H	CC(C)(C)C(=O)CCC(=O)c1cc[c]cc1 + hydrogen atom, [H]	112.8
C-H	CC(C)(C)C(=O)CCC(=O)c1c[c]ccc1 + hydrogen atom, [H]	112.7
C-H	CC(C)(C)C(=O)CCC(=O)c1[c]cccc1 + hydrogen atom, [H]	111.8
C-H	[CH2]C(C)(C)C(=O)CCC(=O)c1ccccc1 + hydrogen atom, [H]	101.4
C-C	CC(C)(C)C(=O)CC[C]=O + phenyl radical, [c]1ccccc1	99.1
C-H	CC(C)(C)C(=O)C[CH]C(=O)c1ccccc1 + hydrogen atom, [H]	93.6
C-H	CC(C)(C)C(=O)[CH]CC(=O)c1ccccc1 + hydrogen atom, [H]	93.3
C-C	[CH2]CC(=O)C(C)(C)C + O=[C]c1ccccc1	86.5
C-C	CC(C)(C)[C]=O + [CH2]CC(=O)c1ccccc1	84.5
C-C	tert-butyl radical, C[C](C)C + O=[C]CCC(=O)c1ccccc1	81.7
C-C	[CH2]C(=O)C(C)(C)C + [CH2]C(=O)c1ccccc1	80.8
C-C	methyl radical, [CH3] + C[C](C)C(=O)CCC(=O)c1ccccc1	78.6

### CC(C)C(=O)CCC(=O)c1ccc([N+](=O)[O-])cc1

bond	radicals formed	enthalpy of homolysis (kcal/mol)
C-H	CC(C)C(=O)CCC(=O)c1c[c]c([N+](=O)[O-])cc1 + hydrogen atom, [H]	115.5
C-H	CC(C)C(=O)CCC(=O)c1[c]cc([N+](=O)[O-])cc1 + hydrogen atom, [H]	112.5
C-H	[CH2]C(C)C(=O)CCC(=O)c1ccc([N+](=O)[O-])cc1 + hydrogen atom, [H]	102.0
C-C	CC(C)C(=O)CC[C]=O + O=[N+]([O-])c1cc[c]cc1	98.7
C-H	CC(C)C(=O)[CH]CC(=O)c1ccc([N+](=O)[O-])cc1 + hydrogen atom, [H]	94.0
C-H	CC(C)C(=O)C[CH]C(=O)c1ccc([N+](=O)[O-])cc1 + hydrogen atom, [H]	93.9
C-H	C[C](C)C(=O)CCC(=O)c1ccc([N+](=O)[O-])cc1 + hydrogen atom, [H]	88.6
C-C	[CH2]CC(=O)C(C)C + O=[C]c1ccc([N+](=O)[O-])cc1	87.5
C-C	CC(C)[C]=O + [CH2]CC(=O)c1ccc([N+](=O)[O-])cc1	85.8
C-C	isopropyl radical, C[CH]C + O=[C]CCC(=O)c1ccc([N+](=O)[O-])cc1	84.0
C-C	[CH2]C(=O)C(C)C + [CH2]C(=O)c1ccc([N+](=O)[O-])cc1	80.9
C-C	methyl radical, [CH3] + C[CH]C(=O)CCC(=O)c1ccc([N+](=O)[O-])cc1	80.5

### CCC(=O)CCC(=O)c1ccc(C)cc1

bond	radicals formed	enthalpy of homolysis (kcal/mol)
C-H	CCC(=O)CCC(=O)c1c[c]c(C)cc1 + hydrogen atom, [H]	112.8
C-H	CCC(=O)CCC(=O)c1[c]cc(C)cc1 + hydrogen atom, [H]	111.7
C-C	CCC(=O)CCC(=O)c1cc[c]cc1 + methyl radical, [CH3]	103.8
C-H	[CH2]CC(=O)CCC(=O)c1ccc(C)cc1 + hydrogen atom, [H]	101.6
C-C	CCC(=O)CC[C]=O + Cc1cc[c]cc1	100.1
C-H	CCC(=O)C[CH]C(=O)c1ccc(C)cc1 + hydrogen atom, [H]	93.6
C-H	CCC(=O)[CH]CC(=O)c1ccc(C)cc1 + hydrogen atom, [H]	93.1
C-H	C[CH]C(=O)CCC(=O)c1ccc(C)cc1 + hydrogen atom, [H]	91.9
C-H	[CH2]c1ccc(C(=O)CCC(=O)CC)cc1 + hydrogen atom, [H]	88.8
C-C	[CH2]CC(=O)CC + Cc1ccc([C]=O)cc1	86.1
C-C	CC[C]=O + [CH2]CC(=O)c1ccc(C)cc1	85.9
C-C	ethyl radical, [CH2]C + Cc1ccc(C(=O)CC[C]=O)cc1	85.4
C-C	methyl radical, [CH3] + [CH2]C(=O)CCC(=O)c1ccc(C)cc1	85.2
C-C	[CH2]C(=O)CC + [CH2]C(=O)c1ccc(C)cc1	81.0

### CN(C)C(=O)CCC(=O)Br

bond	radicals formed	enthalpy of homolysis (kcal/mol)
C-H	CN(C)C(=O)[CH]CC(=O)Br + hydrogen atom, [H]	96.4
C-H	CN(C)C(=O)C[CH]C(=O)Br + hydrogen atom, [H]	94.0
C-H	[CH2]N(C)C(=O)CCC(=O)Br + hydrogen atom, [H]	93.0
C-N	C[N]C + O=[C]CCC(=O)Br	92.5
C-N	methyl radical, [CH3] + C[N]C(=O)CCC(=O)Br	88.4
C-C	CN(C)[C]=O + [CH2]CC(=O)Br	86.6
C-C	[CH2]C(=O)N(C)C + [CH2]C(=O)Br	84.2
C-Br	CN(C)C(=O)CC[C]=O + bromine atom, [Br]	70.3

### CN(C)C(=O)CCC(=O)CC#N

bond	radicals formed	enthalpy of homolysis (kcal/mol)
C-C	[CH2]C(=O)CCC(=O)N(C)C + [C]#N	114.8
C-H	CN(C)C(=O)[CH]CC(=O)CC#N + hydrogen atom, [H]	97.2
C-H	CN(C)C(=O)C[CH]C(=O)CC#N + hydrogen atom, [H]	94.9
C-N	C[N]C + N#CCC(=O)CC[C]=O	93.7
C-H	[CH2]N(C)C(=O)CCC(=O)CC#N + hydrogen atom, [H]	92.5
C-H	CN(C)C(=O)CCC(=O)[CH]C#N + hydrogen atom, [H]	90.8
C-C	[CH2]CC(=O)N(C)C + N#CC[C]=O	90.7
C-N	methyl radical, [CH3] + C[N]C(=O)CCC(=O)CC#N	89.7
C-C	CN(C)[C]=O + [CH2]CC(=O)CC#N	88.8
C-C	[CH2]C(=O)N(C)C + [CH2]C(=O)CC#N	84.6
C-C	CN(C)C(=O)CC[C]=O + [CH2]C#N	78.1

### CN(C)C(=O)CCC(=O)CO

bond	radicals formed	enthalpy of homolysis (kcal/mol)
O-H	CN(C)C(=O)CCC(=O)C[O] + hydrogen atom, [H]	109.5
C-H	CN(C)C(=O)[CH]CC(=O)CO + hydrogen atom, [H]	95.6
C-H	CN(C)C(=O)C[CH]C(=O)CO + hydrogen atom, [H]	93.8
C-H	[CH2]N(C)C(=O)CCC(=O)CO + hydrogen atom, [H]	93.7
C-N	C[N]C + O=[C]CCC(=O)CO	92.8
C-O	[CH2]C(=O)CCC(=O)N(C)C + hydroxyl radical, [OH]	91.2
C-C	[CH2]CC(=O)N(C)C + O=[C]CO	89.8
C-N	methyl radical, [CH3] + C[N]C(=O)CCC(=O)CO	89.0
C-C	CN(C)[C]=O + [CH2]CC(=O)CO	88.0
C-C	CN(C)C(=O)CC[C]=O + [CH2]O	84.6
C-C	[CH2]C(=O)N(C)C + [CH2]C(=O)CO	84.0
C-H	CN(C)C(=O)CCC(=O)[CH]O + hydrogen atom, [H]	81.9